Geometry (computed, gas phase, Å, at the energy minimum):

22
C6H13ClOSi
H 0.29 -2.70 -0.73
H -2.85 -1.09 -0.00
H 2.18 2.25 -2.08
C 0.20 -1.65 -1.02
H 1.19 -1.31 -1.33
H 0.33 -0.16 2.70
H -0.92 1.78 0.68
H 2.35 2.49 0.15
C 0.69 -0.77 1.87
O 1.52 2.16 0.48
C -0.55 1.19 -0.15
C -2.17 -1.17 0.85
Si -0.45 -0.62 0.39
C 1.21 1.85 -1.84
H 0.73 -1.81 2.21
C 0.75 1.75 -0.58
Cl 0.28 1.34 -3.20
H -0.46 -1.59 -1.89
H -2.17 -2.21 1.18
H -1.27 1.26 -0.97
H 1.70 -0.45 1.62
H -2.58 -0.56 1.66

Structure: C[Si](C)(C)C/C(O)=C\Cl